# Isomers of C15H16O2, computed (isolated molecules, 298.15 K, ±1.1 kJ/mol)

isomer,ΔH relative to the lowest isomer listed (kJ/mol)
COc1ccc([C@@H]2C=C[C@@H](C(C)=O)C=C2)cc1,0
COc1ccc([C@@H]2C=C[C@H](C(C)=O)C=C2)cc1,1